**Computed electron affinities of radicals (gas phase, 298.15 K, ±2 kJ/mol)**

| radical | anion | electron affinity (kJ/mol) |
| --- | --- | --- |
| [CH2]S(=O)(=O)C(C)=CC(F)F | [CH2-]S(=O)(=O)C(C)=CC(F)F | 259.7 |
| C=CCOCO[CH]S(C)(=O)=O | C=CCOCO[CH-]S(C)(=O)=O | 194.0 |
| [CH2]S(=O)(=O)COCOCC=C | C=CCOCOCS([CH2-])(=O)=O | 233.7 |